A distorted molecule, computed positions (Å) and forces (eV/Å, ±0.009). Atoms in the order of the SMILES, hydrogens last

Nc1cc(CO)on1:

Energy above the relaxed shape: 4.01 eV

{"atoms": ["N", "C", "C", "C", "C", "O", "O", "N", "H", "H", "H", "H", "H", "H"],
 "positions": [[-1.75, 1.03, -2.13], [-0.82, 0.74, -1.15], [-0.72, -0.47, -0.44], [0.24, -0.26, 0.7], [0.92, -0.87, 1.73], [2.39, -1.18, 1.48], [0.65, 1.07, 0.43], [-0.07, 1.53, -0.64], [-1.77, 0.29, -2.67], [-1.51, 1.92, -2.56], [-1.19, -1.31, -0.42], [0.72, -0.51, 2.57], [0.43, -1.82, 1.72], [2.61, -0.42, 1.29]],
 "forces": [[0.69, 3.96, 3.18], [-3.39, -5.15, -0.08], [5.2, 2.12, 5.02], [-3.36, 4.8, -8.2], [3.49, -6.93, -5.56], [-6.62, -10.88, 3.53], [-1.13, -1.43, -0.01], [5.21, 7.46, 2.12], [-0.64, -3.69, -3.85], [-0.2, -0.3, -0.4], [-3.13, -4.81, -0.7], [-0.9, 3.75, 7.72], [0.07, -1.19, 0.46], [4.69, 12.3, -3.24]]}